**Conformers, computed (gas phase, atoms numbered as in the SMILES, hydrogens last, machine-learned potential, ±0.1 kcal/mol)**

CO[C@H]1CN(C(=O)Nc2ncnnc2P(C)C)C[C@@H](C(C)=O)CS1

{"conformer": "1", "shape": "C1-O2-C3-C4 163°; C4-N5-C6-O7 -1°; N5-C6-N8-C9 178°; C6-N8-C9-N10 134°; N13-C14-P15-C16 37°", "delta_e_kcal_per_mol": 0.00}
{"conformer": "2", "shape": "C1-O2-C3-C4 164°; C4-N5-C6-O7 -2°; N5-C6-N8-C9 -177°; C6-N8-C9-N10 130°; N13-C14-P15-C16 36°", "delta_e_kcal_per_mol": 0.49}
{"conformer": "3", "shape": "C1-O2-C3-C4 167°; C4-N5-C6-O7 -165°; N5-C6-N8-C9 -178°; C6-N8-C9-N10 -133°; N13-C14-P15-C16 62°", "delta_e_kcal_per_mol": 2.07}
{"conformer": "4", "shape": "C1-O2-C3-C4 166°; C4-N5-C6-O7 -165°; N5-C6-N8-C9 -174°; C6-N8-C9-N10 -134°; N13-C14-P15-C16 63°", "delta_e_kcal_per_mol": 2.72}
{"conformer": "5", "shape": "C1-O2-C3-C4 168°; C4-N5-C6-O7 -158°; N5-C6-N8-C9 -173°; C6-N8-C9-N10 -133°; N13-C14-P15-C16 -38°", "delta_e_kcal_per_mol": 3.77}

C=C/C=C/C=C\Cl

{"conformer": "1", "shape": "C1-C2-C3-C4 180°; C3-C4-C5-C6 180°", "delta_e_kcal_per_mol": 0.00}
{"conformer": "2", "shape": "C1-C2-C3-C4 -27°; C3-C4-C5-C6 -180°", "delta_e_kcal_per_mol": 3.10}
{"conformer": "3", "shape": "C1-C2-C3-C4 -179°; C3-C4-C5-C6 6°", "delta_e_kcal_per_mol": 3.68}
{"conformer": "4", "shape": "C1-C2-C3-C4 -32°; C3-C4-C5-C6 -17°", "delta_e_kcal_per_mol": 6.91}

C=C/C=C\C=C/Cl

{"conformer": "1", "shape": "C1-C2-C3-C4 -180°; C3-C4-C5-C6 -180°", "delta_e_kcal_per_mol": 0.00}
{"conformer": "2", "shape": "C1-C2-C3-C4 41°; C3-C4-C5-C6 -173°", "delta_e_kcal_per_mol": 2.93}
{"conformer": "3", "shape": "C1-C2-C3-C4 -178°; C3-C4-C5-C6 56°", "delta_e_kcal_per_mol": 3.87}

C[C@]1(C(=O)CCO)CCCC[C@H]1N

{"conformer": "1", "shape": "C1-C2-C3-O4 105°; C2-C3-C5-C6 171°; C3-C5-C6-O7 -61°; C5-C6-O7-H21 70°; C11-C12-N13-H31 71°; C1 on C2 equatorial; C3 on C2 axial; N13 on C12 equatorial; hydrogen bond O7-H···O4 2.20 Å; hydrogen bond N13-H···O4 2.21 Å", "delta_e_kcal_per_mol": 0.00}
{"conformer": "2", "shape": "C1-C2-C3-O4 -99°; C2-C3-C5-C6 -162°; C3-C5-C6-O7 -66°; C5-C6-O7-H21 63°; C11-C12-N13-H31 -79°; C1 on C2 equatorial; C3 on C2 axial; N13 on C12 equatorial; hydrogen bond O7-H···O4 2.09 Å", "delta_e_kcal_per_mol": 1.41}
{"conformer": "3", "shape": "C1-C2-C3-O4 -69°; C2-C3-C5-C6 -100°; C3-C5-C6-O7 66°; C5-C6-O7-H21 29°; C11-C12-N13-H31 -156°; C1 on C2 equatorial; C3 on C2 axial; N13 on C12 equatorial; hydrogen bond O7-H···N13 1.97 Å", "delta_e_kcal_per_mol": 2.08}
{"conformer": "4", "shape": "C1-C2-C3-O4 -110°; C2-C3-C5-C6 -179°; C3-C5-C6-O7 180°; C5-C6-O7-H21 179°; C11-C12-N13-H31 -57°; C1 on C2 axial; C3 on C2 equatorial; N13 on C12 axial", "delta_e_kcal_per_mol": 2.68}
{"conformer": "5", "shape": "C1-C2-C3-O4 -109°; C2-C3-C5-C6 -173°; C3-C5-C6-O7 177°; C5-C6-O7-H21 68°; C11-C12-N13-H31 -55°; C1 on C2 axial; C3 on C2 equatorial; N13 on C12 axial", "delta_e_kcal_per_mol": 3.10}

C[C@]1(C(=O)CCO)CCCC[C@@H]1N

{"conformer": "1", "shape": "C1-C2-C3-O4 -3°; C2-C3-C5-C6 -121°; C3-C5-C6-O7 75°; C5-C6-O7-H21 -57°; C11-C12-N13-H31 50°; C1 on C2 axial; C3 on C2 equatorial; N13 on C12 equatorial; hydrogen bond O7-H···N13 1.96 Å", "delta_e_kcal_per_mol": 0.00}
{"conformer": "2", "shape": "C1-C2-C3-O4 -173°; C2-C3-C5-C6 -175°; C3-C5-C6-O7 -64°; C5-C6-O7-H21 64°; C11-C12-N13-H31 -44°; C1 on C2 axial; C3 on C2 equatorial; N13 on C12 equatorial; hydrogen bond O7-H···O4 2.12 Å", "delta_e_kcal_per_mol": 2.01}
{"conformer": "3", "shape": "C1-C2-C3-O4 -12°; C2-C3-C5-C6 -86°; C3-C5-C6-O7 -40°; C5-C6-O7-H21 76°; C11-C12-N13-H31 -60°; C1 on C2 axial; C3 on C2 equatorial; N13 on C12 equatorial; hydrogen bond O7-H···N13 2.08 Å", "delta_e_kcal_per_mol": 3.82}
{"conformer": "4", "shape": "C1-C2-C3-O4 126°; C2-C3-C5-C6 -135°; C3-C5-C6-O7 67°; C5-C6-O7-H21 69°; C11-C12-N13-H31 46°; C1 on C2 axial; C3 on C2 equatorial; N13 on C12 equatorial; hydrogen bond N13-H···O4 2.29 Å", "delta_e_kcal_per_mol": 4.26}
{"conformer": "5", "shape": "C1-C2-C3-O4 -22°; C2-C3-C5-C6 168°; C3-C5-C6-O7 -178°; C5-C6-O7-H21 -70°; C11-C12-N13-H31 -58°; C1 on C2 axial; C3 on C2 equatorial; N13 on C12 equatorial", "delta_e_kcal_per_mol": 4.52}

C=C[C@H](N/C=C/CCO)C(=C)C

{"conformer": "1", "shape": "C1-C2-C3-N4 139°; C2-C3-N4-C5 173°; C3-N4-C5-C6 -13°; C5-C6-C7-C8 106°; C6-C7-C8-O9 -62°", "delta_e_kcal_per_mol": 0.00}
{"conformer": "2", "shape": "C1-C2-C3-N4 -111°; C2-C3-N4-C5 68°; C3-N4-C5-C6 -146°; C5-C6-C7-C8 104°; C6-C7-C8-O9 -62°", "delta_e_kcal_per_mol": 1.53}
{"conformer": "3", "shape": "C1-C2-C3-N4 -9°; C2-C3-N4-C5 174°; C3-N4-C5-C6 -13°; C5-C6-C7-C8 110°; C6-C7-C8-O9 174°", "delta_e_kcal_per_mol": 1.98}
{"conformer": "4", "shape": "C1-C2-C3-N4 139°; C2-C3-N4-C5 173°; C3-N4-C5-C6 -15°; C5-C6-C7-C8 -124°; C6-C7-C8-O9 -65°", "delta_e_kcal_per_mol": 2.16}
{"conformer": "5", "shape": "C1-C2-C3-N4 -10°; C2-C3-N4-C5 174°; C3-N4-C5-C6 -15°; C5-C6-C7-C8 -24°; C6-C7-C8-O9 -61°", "delta_e_kcal_per_mol": 2.25}